# Enthalpies of isomers (calculated, gas phase, 298.15 K)

## C13H16 (±2 kJ/mol)

| isomer | enthalpy above the lowest of these (kJ/mol) |
| --- | --- |
| C1=CC[C@H](Cc2ccccc2)CC1 | 0 |
| c1cc(C2CC2)ccc1C1CCC1 | 128 |
| C(=C\C1CCCC1)/c1ccccc1 | 17 |
| C#CC(C)(C)CCc1ccccc1 | 125 |
| Cc1ccc(CC#CC(C)C)cc1 | 113 |

## C7H9NO3 (±2 kJ/mol)

| isomer | enthalpy above the lowest of these (kJ/mol) |
| --- | --- |
| COCCOC(=O)/C=C/C#N | 120 |
| C=C(C)/C=C/C(=O)C[N+](=O)[O-] | 352 |
| N#CC/C=C/C(=O)OCCO | 69 |
| CC(=O)N/C=C\C(=O)CC=O | 6 |
| CC(=O)/C=C/C(=O)CC(N)=O | 0 |

## C5H9FS (±0.7 kJ/mol)

| isomer | enthalpy above the lowest of these (kJ/mol) |
| --- | --- |
| CS/C=C\CCF | 0 |
| CS/C=C/CCF | 3 |

## C12H15NO2 (±3 kJ/mol)

| isomer | enthalpy above the lowest of these (kJ/mol) |
| --- | --- |
| NCC(=O)/C=C/[C@H](O)Cc1ccccc1 | 16 |
| C=CCC(=O)C[C@H](O)c1ccc(N)cc1 | 0 |
| O=C(Cc1ccncc1)C[C@H](O)C1CC1 | 50 |

## C14H18O2 (±3 kJ/mol)

| isomer | enthalpy above the lowest of these (kJ/mol) |
| --- | --- |
| COc1ccc([C@H](C=O)CC2CCC2)cc1 | 146 |
| Cc1ccc(C[C@H](C(=O)O)C2CCC2)cc1 | 0 |

## C10H16O2 (±0.9 kJ/mol)

| isomer | enthalpy above the lowest of these (kJ/mol) |
| --- | --- |
| O=C1CC[C@H](CO)C[C@@H]1C1CC1 | 0 |
| O=C1CC[C@H](CO)C[C@H]1C1CC1 | 3 |

## C9H10N2O (±0.9 kJ/mol)

| isomer | enthalpy above the lowest of these (kJ/mol) |
| --- | --- |
| C=Cc1ccccc1/C(N)=N/O | 0 |
| C=Cc1ccccc1/C(N)=N\O | 21 |

## C3H6FNO (±0.7 kJ/mol)

| isomer | enthalpy above the lowest of these (kJ/mol) |
| --- | --- |
| NC[C@H]1O[C@@H]1F | 0 |
| NC[C@H]1O[C@H]1F | 1 |